Bond dissociation enthalpies (computed, isolated molecules, 298.15 K, ±2 kJ/mol)

C#CN1CCC(C(=O)O)C1:

{"bond": "C-H", "radicals_formed": "[C]#CN1CCC(C(=O)O)C1 + [H]", "bond_dissociation_enthalpy_kj_per_mol": 471}
{"bond": "C-N", "radicals_formed": "[C]#C + O=C(O)C1CC[N]C1", "bond_dissociation_enthalpy_kj_per_mol": 467}
{"bond": "O-H", "radicals_formed": "C#CN1CCC(C([O])=O)C1 + [H]", "bond_dissociation_enthalpy_kj_per_mol": 459}
{"bond": "C-O", "radicals_formed": "C#CN1CCC([C]=O)C1 + [OH]", "bond_dissociation_enthalpy_kj_per_mol": 458}
{"bond": "C-H", "radicals_formed": "C#CN1C[CH]C(C(=O)O)C1 + [H]", "bond_dissociation_enthalpy_kj_per_mol": 413}
{"bond": "C-H", "radicals_formed": "C#CN1[CH]CC(C(=O)O)C1 + [H]", "bond_dissociation_enthalpy_kj_per_mol": 384}
{"bond": "C-H", "radicals_formed": "C#CN1[CH]C(C(=O)O)CC1 + [H]", "bond_dissociation_enthalpy_kj_per_mol": 378}
{"bond": "C-H", "radicals_formed": "C#CN1CC[C](C(=O)O)C1 + [H]", "bond_dissociation_enthalpy_kj_per_mol": 376}
{"bond": "C-C", "radicals_formed": "C#CN1C[CH]CC1 + O=[C]O", "bond_dissociation_enthalpy_kj_per_mol": 375}

C#CN1CCC(C(=O)OC)C1:

{"bond": "C-H", "radicals_formed": "[C]#CN1CCC(C(=O)OC)C1 + [H]", "bond_dissociation_enthalpy_kj_per_mol": 470}
{"bond": "C-N", "radicals_formed": "[C]#C + COC(=O)C1CC[N]C1", "bond_dissociation_enthalpy_kj_per_mol": 467}
{"bond": "C-O", "radicals_formed": "C#CN1CCC([C]=O)C1 + C[O]", "bond_dissociation_enthalpy_kj_per_mol": 422}
{"bond": "C-H", "radicals_formed": "C#CN1CCC(C(=O)O[CH2])C1 + [H]", "bond_dissociation_enthalpy_kj_per_mol": 417}
{"bond": "C-H", "radicals_formed": "C#CN1C[CH]C(C(=O)OC)C1 + [H]", "bond_dissociation_enthalpy_kj_per_mol": 413}
{"bond": "C-H", "radicals_formed": "C#CN1[CH]CC(C(=O)OC)C1 + [H]", "bond_dissociation_enthalpy_kj_per_mol": 386}
{"bond": "C-C", "radicals_formed": "C#CN1C[CH]CC1 + CO[C]=O", "bond_dissociation_enthalpy_kj_per_mol": 380}
{"bond": "C-H", "radicals_formed": "C#CN1[CH]C(C(=O)OC)CC1 + [H]", "bond_dissociation_enthalpy_kj_per_mol": 379}
{"bond": "C-H", "radicals_formed": "C#CN1CC[C](C(=O)OC)C1 + [H]", "bond_dissociation_enthalpy_kj_per_mol": 377}
{"bond": "C-O", "radicals_formed": "C#CN1CCC(C([O])=O)C1 + [CH3]", "bond_dissociation_enthalpy_kj_per_mol": 368}

C#CN1CCC(C(C)=O)C1:

{"bond": "C-H", "radicals_formed": "[C]#CN1CCC(C(C)=O)C1 + [H]", "bond_dissociation_enthalpy_kj_per_mol": 471}
{"bond": "C-N", "radicals_formed": "[C]#C + CC(=O)C1CC[N]C1", "bond_dissociation_enthalpy_kj_per_mol": 470}
{"bond": "C-H", "radicals_formed": "C#CN1C[CH]C(C(C)=O)C1 + [H]", "bond_dissociation_enthalpy_kj_per_mol": 410}
{"bond": "C-H", "radicals_formed": "C#CN1CCC(C([CH2])=O)C1 + [H]", "bond_dissociation_enthalpy_kj_per_mol": 403}
{"bond": "C-H", "radicals_formed": "C#CN1[CH]CC(C(C)=O)C1 + [H]", "bond_dissociation_enthalpy_kj_per_mol": 386}
{"bond": "C-H", "radicals_formed": "C#CN1[CH]C(C(C)=O)CC1 + [H]", "bond_dissociation_enthalpy_kj_per_mol": 376}
{"bond": "C-H", "radicals_formed": "C#CN1CC[C](C(C)=O)C1 + [H]", "bond_dissociation_enthalpy_kj_per_mol": 367}
{"bond": "C-C", "radicals_formed": "C#CN1CCC([C]=O)C1 + [CH3]", "bond_dissociation_enthalpy_kj_per_mol": 355}
{"bond": "C-C", "radicals_formed": "C#CN1C[CH]CC1 + C[C]=O", "bond_dissociation_enthalpy_kj_per_mol": 337}